Enthalpies of homolysis, calculated (gas phase, 298.15 K, from a machine-learned potential, ±2 kJ/mol)

CN(C)c1ccnc(Br)n1:

bond: radicals formed; enthalpy of homolysis (kJ/mol)
- C-N: methyl radical, [CH3] + C[N]c1ccnc(Br)n1; 335.3
- C-N: C[N]C + Brc1n[c]ccn1; 423.7
- C-Br: CN(C)c1ccn[c]n1 + bromine atom, [Br]; 325.8
- C-H: [CH2]N(C)c1ccnc(Br)n1 + hydrogen atom, [H]; 383.6
- C-H: CN(C)c1[c]cnc(Br)n1 + hydrogen atom, [H]; 473.9
- C-H: CN(C)c1c[c]nc(Br)n1 + hydrogen atom, [H]; 451.5

N#CCOc1ccccc1:

- C-C: [C]#N + [CH2]Oc1ccccc1; 473.4
- C-O: [CH2]C#N + phenoxy radical, [O]c1ccccc1; 228.6
- C-O: N#CC[O] + phenyl radical, [c]1ccccc1; 428.5
- C-H: N#C[CH]Oc1ccccc1 + hydrogen atom, [H]; 370.5
- C-H: N#CCOc1[c]cccc1 + hydrogen atom, [H]; 470.9
- C-H: N#CCOc1c[c]ccc1 + hydrogen atom, [H]; 472.3
- C-H: N#CCOc1cc[c]cc1 + hydrogen atom, [H]; 476.3